**Calculated bonds broken and formed (isolated molecules, 298.15 K, bond dissociation enthalpies in kJ/mol, machine-learned potential, ±3 kJ/mol)**

O=C(Nc1ccns1)c1nnn[nH]1 + ammonia (N) → NC(=O)c1nnn[nH]1 + Nc1ccns1: ΔH 9 kJ/mol
  broken: C-N in O=C(Nc1ccns1)c1nnn[nH]1 377, N-H in ammonia (N) 449
  formed: C-N in NC(=O)c1nnn[nH]1 451, N-H in Nc1ccns1 366

O=C(Nc1ccoc1)NC1CCC(CCO)C1 + methane (C) → CC1CCC(NC(=O)Nc2ccoc2)C1 + ethanol (CCO): ΔH 21 kJ/mol
  broken: C-C in O=C(Nc1ccoc1)NC1CCC(CCO)C1 369, C-H in methane (C) 438
  formed: C-C in CC1CCC(NC(=O)Nc2ccoc2)C1 360, C-H in ethanol (CCO) 426